# Calculated reaction thermochemistry (gas phase, 298.15 K, ±0.03 eV)

reaction	type	reaction enthalpy (eV)
C=CCC(C=C)OCC=CF + water, O -> C=CC(CC(C)O)OCC=CF	addition of water to the C=C bond	-0.573
C=CCC(C=C)OCC=CF + hydrogen, [H][H] -> C=CC(CCC)OCC=CF	hydrogenation of the C=C bond	-1.332
C=CCC(C=C)OCC=CN + water, O -> C=CCC(C=C)OCC(O)CN	addition of water to the C=C bond	-0.237
C=CCC(C=C)OCC=CN + hydrogen bromide, Br -> C=CCC(C=C)OCC(Br)CN	addition of hydrogen bromide to the C=C bond	-0.466
C=CCC=CCOC(C=C)CC(=O)O + bromine, BrBr -> C=CCC(Br)C(Br)COC(C=C)CC(=O)O	addition of bromine to the C=C bond	-1.359
C=CCC=CCOC(C=C)CC(=O)O + chlorine, ClCl -> C=CCC=CCOC(Cl)(C=C)CC(=O)O + hydrogen chloride, Cl	chlorination of a saturated carbon	-1.322
C=CCC=CCOC(C=C)S(C)(=O)=O + water, O -> C=CCC(O)CCOC(C=C)S(C)(=O)=O	addition of water to the C=C bond	-0.454
C=CCC=CCOC(C=C)S(C)(=O)=O + chlorine, ClCl -> C=CC(Cl)C=CCOC(C=C)S(C)(=O)=O + hydrogen chloride, Cl	chlorination of a saturated carbon	-1.263
C=CCC=CCOC(C=C)c1ccco1 + chlorine, ClCl -> C=CCC=CCOC(C=C)c1occc1Cl + hydrogen chloride, Cl	chlorination of the aromatic ring	-1.172
C=CCC=CCOC(C=C)c1ccco1 + 1,3-butadiene, C=CC=C -> C=CC(OCC=CCC1CC=CCC1)c1ccco1	Diels-Alder reaction with 1,3-butadiene	-1.685
C=CCOC(C#CC)C=C + hydrogen, [H][H] -> C=CC(C#CC)OCCC	hydrogenation of the C=C bond	-1.351
C=CCOC(C#CC)C=C + hydrogen, [H][H] -> C=CCOC(C#CC)CC	hydrogenation of the C=C bond	-1.409
C=CCOC(C=C)B(O)O + bromine, BrBr -> C=CCOC(B(O)O)C(Br)CBr	addition of bromine to the C=C bond	-1.238
C=CCOC(C=C)B(O)O + hydrogen bromide, Br -> C=CC(OCC(C)Br)B(O)O	addition of hydrogen bromide to the C=C bond	-0.869
C=CCOC(C=C)C(=C)C + methane, C -> ethylene, C=C + C=CC(OCC)C(=C)C	exchange of groups with methane	0.156
C=CCOC(C=C)C(=C)C + bromine, BrBr -> C=CCOC(C=C)C(C)(Br)CBr	addition of bromine to the C=C bond	-1.246